## Computed geometry and vibrations (isolated molecules, Å, at the energy minimum)

### CS(=O)(=O)c1cnccc1C(=O)O, C7H7NO4S

Frequencies (harmonic, cm-1): 46, 87, 104, 142, 159, 200, 222, 244, 285, 323, 353, 379, 416, 461, 532, 552, 589, 610, 639, 720, 749, 778, 798, 809, 866, 968, 983, 990, 1010, 1057, 1112, 1147, 1191, 1205, 1231, 1252, 1307, 1354, 1379, 1399, 1432, 1456, 1473, 1517, 1597, 1629, 1812, 3060, 3165, 3185, 3187, 3205, 3214, 3760
Zero-point energy: 89.1 kcal/mol
Entropy at 298.15 K (vibrations below 60 cm^-1 counted as 60): 448.0 J/(mol K)
Rotational constants (GHz): 0.934, 0.773, 0.492

20
CS(=O)(=O)c1cnccc1C(=O)O C7H7NO4S
O -0.893 -2.012 -1.079
H 2.713 2.860 -0.037
C 0.073 0.814 -0.534
H 2.315 -1.049 1.175
H -1.865 -2.723 1.501
O 0.800 -2.829 0.550
C 0.849 1.962 -0.613
C -1.315 0.835 -1.092
C -1.370 -1.754 1.470
C 1.879 -0.187 0.690
S -0.194 -1.873 0.164
H -0.839 -1.570 2.399
N 2.616 0.925 0.644
H 0.486 2.835 -1.134
H -2.074 -0.962 1.236
H -2.253 1.221 -2.653
O -2.303 0.606 -0.447
C 2.098 1.970 -0.001
O -1.328 1.220 -2.373
C 0.608 -0.289 0.133

### CS(=O)(=O)c1cnccc1CN, C7H10N2O2S

Frequencies (harmonic, cm-1): 48, 91, 106, 170, 207, 228, 239, 284, 297, 306, 333, 382, 424, 452, 516, 550, 560, 612, 717, 759, 796, 824, 850, 881, 969, 985, 993, 999, 1010, 1061, 1065, 1126, 1166, 1188, 1199, 1250, 1259, 1305, 1348, 1352, 1369, 1429, 1438, 1455, 1481, 1513, 1519, 1598, 1630, 1657, 3015, 3052, 3142, 3162, 3174, 3174, 3191, 3205, 3498, 3587
Zero-point energy: 108.9 kcal/mol
Entropy at 298.15 K (vibrations below 60 cm^-1 counted as 60): 438.3 J/(mol K)
Rotational constants (GHz): 1.174, 0.804, 0.556

22
CS(=O)(=O)c1cnccc1CN C7H10N2O2S
H -1.063 3.397 -0.015
C 0.563 -2.142 -0.321
H 2.854 1.442 -0.094
H 2.390 0.428 -1.278
N -1.813 -2.292 -0.626
H 0.165 2.283 -0.714
H 1.611 0.365 1.534
C -1.902 -1.058 -0.125
H 1.525 -2.630 -0.407
C 0.485 -0.853 0.192
C -0.870 2.399 -0.404
H -1.567 2.159 -1.202
N 2.084 0.874 -0.422
S -1.162 1.305 0.945
H -2.894 -0.642 -0.023
O -2.564 1.330 1.239
C 1.755 -0.141 0.584
H -0.526 -3.814 -1.120
C -0.589 -2.811 -0.717
C -0.803 -0.304 0.283
O -0.214 1.602 1.980
H 2.536 -0.896 0.709